Proton affinities, calculated (isolated molecules, 298.15 K, machine-learned potential, ±0.02 eV)

**COc1cc(N)[nH]n1**

{"ion_formed": "COc1cc(N)[nH][nH+]1", "atom": "N", "proton_affinity_ev": 9.864}
{"ion_formed": "COc1cc([NH3+])[nH]n1", "atom": "N", "proton_affinity_ev": 8.630}
{"ion_formed": "C[OH+]c1cc(N)[nH]n1", "atom": "O", "proton_affinity_ev": 8.215}

**COc1cc(O)n[nH]1**

{"ion_formed": "COc1cc(O)[nH+][nH]1", "atom": "N", "proton_affinity_ev": 9.527}
{"ion_formed": "C[OH+]c1cc(O)n[nH]1", "atom": "O", "proton_affinity_ev": 7.483}

**COc1cc(OC(C)=O)[nH]n1**

{"ion_formed": "COc1cc(OC(C)=O)[nH][nH+]1", "atom": "N", "proton_affinity_ev": 9.652}
{"ion_formed": "COc1cc(OC(C)=[OH+])[nH]n1", "atom": "O", "proton_affinity_ev": 8.272}
{"ion_formed": "C[OH+]c1cc(OC(C)=O)[nH]n1", "atom": "O", "proton_affinity_ev": 8.117}

**COc1cc(S(C)(=O)=O)n[nH]1**

{"ion_formed": "COc1cc(S(C)(=O)=O)[nH+][nH]1", "atom": "N", "proton_affinity_ev": 9.191}
{"ion_formed": "COc1cc(S(C)(=O)=[OH+])n[nH]1", "atom": "O", "proton_affinity_ev": 8.766}
{"ion_formed": "C[OH+]c1cc(S(C)(=O)=O)n[nH]1", "atom": "O", "proton_affinity_ev": 7.173}

**CS(=O)(=O)c1cc(-c2ccccc2)[nH]n1**

{"ion_formed": "CS(=O)(=O)c1cc(-c2ccccc2)[nH][nH+]1", "atom": "N", "proton_affinity_ev": 9.213}
{"ion_formed": "CS(=O)(=[OH+])c1cc(-c2ccccc2)[nH]n1", "atom": "O", "proton_affinity_ev": 8.797}

**CS(=O)(=O)c1cc(Br)[nH]n1**

{"ion_formed": "CS(=O)(=O)c1cc(Br)[nH][nH+]1", "atom": "N", "proton_affinity_ev": 8.841}
{"ion_formed": "CS(=O)(=[OH+])c1cc(Br)[nH]n1", "atom": "O", "proton_affinity_ev": 8.554}

**CS(=O)(=O)c1cc(C(F)(F)F)[nH]n1**

{"ion_formed": "CS(=O)(=O)c1cc(C(F)(F)F)[nH][nH+]1", "atom": "N", "proton_affinity_ev": 8.565}
{"ion_formed": "CS(=O)(=[OH+])c1cc(C(F)(F)F)[nH]n1", "atom": "O", "proton_affinity_ev": 8.351}

**CS(=O)(=O)c1cc(C(N)=O)n[nH]1**

{"ion_formed": "CS(=O)(=O)c1cc(C(N)=[OH+])n[nH]1", "atom": "O", "proton_affinity_ev": 9.060}
{"ion_formed": "CS(=O)(=O)c1cc(C(N)=O)[nH+][nH]1", "atom": "N", "proton_affinity_ev": 8.827}
{"ion_formed": "CS(=O)(=[OH+])c1cc(C(N)=O)n[nH]1", "atom": "O", "proton_affinity_ev": 8.103}